## Bonds broken and formed, calculated (gas phase, 298.15 K, bond dissociation enthalpies in kcal/mol, from a machine-learned potential, ±0.5 kcal/mol)

OCC(Br)C(F)F + ClCl -> FC(F)C(Cl)Br + OCCl: ΔH -15.7 kcal/mol
  broken: C-C in OCC(Br)C(F)F 88.3, Cl-Cl in ClCl 57.8
  formed: C-Cl in FC(F)C(Cl)Br 78.6, C-Cl in OCCl 83.2